Calculated conformers (isolated molecules, atoms numbered as in the SMILES, hydrogens last, ±0.004 eV):

**CC(=O)CC(=O)/C=C/CS**

conformer: shape | relative energy (eV)
1: C1-C2-C4-C5 79°; C2-C4-C5-O6 -95°; C4-C5-C7-C8 -6°; C7-C8-C9-S10 -117°; C8-C9-S10-H20 60° | 0.000
2: C1-C2-C4-C5 77°; C2-C4-C5-O6 -95°; C4-C5-C7-C8 -8°; C7-C8-C9-S10 -118°; C8-C9-S10-H20 -69° | 0.036
3: C1-C2-C4-C5 87°; C2-C4-C5-O6 -102°; C4-C5-C7-C8 177°; C7-C8-C9-S10 -117°; C8-C9-S10-H20 57° | 0.047
4: C1-C2-C4-C5 -86°; C2-C4-C5-O6 101°; C4-C5-C7-C8 -178°; C7-C8-C9-S10 -117°; C8-C9-S10-H20 59° | 0.050
5: C1-C2-C4-C5 74°; C2-C4-C5-O6 -2°; C4-C5-C7-C8 1°; C7-C8-C9-S10 117°; C8-C9-S10-H20 -59° | 0.066

**CC(=O)C/C=C/C(=O)CC#N**

1: C1-C2-C4-C5 172°; C2-C4-C5-C6 -130°; C5-C6-C7-O8 -177°; C6-C7-C9-C10 64° | 0.000
2: C1-C2-C4-C5 176°; C2-C4-C5-C6 -126°; C5-C6-C7-O8 -176°; C6-C7-C9-C10 63° | 0.000
3: C1-C2-C4-C5 171°; C2-C4-C5-C6 -130°; C5-C6-C7-O8 179°; C6-C7-C9-C10 -179° | 0.044
4: C1-C2-C4-C5 173°; C2-C4-C5-C6 -127°; C5-C6-C7-O8 5°; C6-C7-C9-C10 31° | 0.046
5: C1-C2-C4-C5 -85°; C2-C4-C5-C6 112°; C5-C6-C7-O8 -4°; C6-C7-C9-C10 -40° | 0.050

**CC(=O)C/C=C/C(=O)CC(=O)O**

1: C1-C2-C4-C5 174°; C2-C4-C5-C6 -127°; C5-C6-C7-O8 -179°; C6-C7-C9-C10 177°; C7-C9-C10-O11 -176°; hydrogen bond O12-H···O8 1.71 Å | 0.000
2: C1-C2-C4-C5 171°; C2-C4-C5-C6 -129°; C5-C6-C7-O8 179°; C6-C7-C9-C10 -179°; C7-C9-C10-O11 -97° | 0.035
3: C1-C2-C4-C5 175°; C2-C4-C5-C6 126°; C5-C6-C7-O8 -4°; C6-C7-C9-C10 167°; C7-C9-C10-O11 -166°; hydrogen bond O12-H···O8 1.72 Å | 0.035
4: C1-C2-C4-C5 -179°; C2-C4-C5-C6 -116°; C5-C6-C7-O8 176°; C6-C7-C9-C10 -57°; C7-C9-C10-O11 133° | 0.038
5: C1-C2-C4-C5 89°; C2-C4-C5-C6 -118°; C5-C6-C7-O8 -3°; C6-C7-C9-C10 177°; C7-C9-C10-O11 -176°; hydrogen bond O12-H···O8 1.72 Å | 0.060

**CC(=O)C/C=C\C(=O)CC(C)(C)C**

1: C1-C2-C4-C5 158°; C2-C4-C5-C6 -59°; C5-C6-C7-O8 -12°; C6-C7-C9-C10 -91°; C7-C9-C10-C11 59° | 0.000
2: C1-C2-C4-C5 -177°; C2-C4-C5-C6 175°; C5-C6-C7-O8 5°; C6-C7-C9-C10 -96°; C7-C9-C10-C11 58° | 0.037
3: C1-C2-C4-C5 179°; C2-C4-C5-C6 -179°; C5-C6-C7-O8 0°; C6-C7-C9-C10 -179°; C7-C9-C10-C11 -61° | 0.038
4: C1-C2-C4-C5 157°; C2-C4-C5-C6 -66°; C5-C6-C7-O8 -3°; C6-C7-C9-C10 -179°; C7-C9-C10-C11 180° | 0.047

**CC(=O)C/C=C/C(=O)CC(F)(F)F**

1: C1-C2-C4-C5 174°; C2-C4-C5-C6 -129°; C5-C6-C7-O8 -180°; C6-C7-C9-C10 88°; C7-C9-C10-F11 56° | 0.000
2: C1-C2-C4-C5 171°; C2-C4-C5-C6 -129°; C5-C6-C7-O8 180°; C6-C7-C9-C10 -179°; C7-C9-C10-F11 61° | 0.017
3: C1-C2-C4-C5 91°; C2-C4-C5-C6 -120°; C5-C6-C7-O8 177°; C6-C7-C9-C10 -87°; C7-C9-C10-F11 -56° | 0.037
4: C1-C2-C4-C5 -80°; C2-C4-C5-C6 115°; C5-C6-C7-O8 -4°; C6-C7-C9-C10 -71°; C7-C9-C10-F11 65° | 0.047
5: C1-C2-C4-C5 -179°; C2-C4-C5-C6 130°; C5-C6-C7-O8 -5°; C6-C7-C9-C10 -69°; C7-C9-C10-F11 67° | 0.050

**CC(=O)C/C=C\C(=O)CC(F)(F)F**

1: C1-C2-C4-C5 175°; C2-C4-C5-C6 -176°; C5-C6-C7-O8 -3°; C6-C7-C9-C10 -72°; C7-C9-C10-F11 -174° | 0.000
2: C1-C2-C4-C5 160°; C2-C4-C5-C6 -69°; C5-C6-C7-O8 2°; C6-C7-C9-C10 73°; C7-C9-C10-F11 54° | 0.007
3: C1-C2-C4-C5 158°; C2-C4-C5-C6 -69°; C5-C6-C7-O8 3°; C6-C7-C9-C10 -76°; C7-C9-C10-F11 -176° | 0.033